Calculated positions (Å) and forces (eV/Å, ±0.009), one bond to hydrogen stretched or pressed. Atoms in the order of the SMILES, hydrogens last

molecule               bond    relaxed length (Å)  length (Å)  force on H, away from its neighbour (eV/Å)  energy above the relaxed shape (eV)
CC(=O)Nc1ncccc1[SiH3]  C1–H13  1.09                1.41        -4.69                                       1.03

CC(=O)Nc1ncccc1[SiH3]:

atom x y z Fx Fy Fz
C1 0.28 2.60 -2.24 -1.83 -0.14 -3.38
C2 0.11 1.27 -1.55 -0.16 -0.09 -0.36
O3 0.00 0.22 -2.16 0.02 -0.04 0.07
N4 0.10 1.33 -0.19 0.01 0.09 0.00
C5 0.27 0.23 0.68 0.02 -0.03 0.02
N6 0.98 0.56 1.76 -0.02 0.01 -0.04
C7 1.22 -0.39 2.66 0.00 0.00 0.01
C8 0.77 -1.69 2.53 0.00 -0.01 -0.01
C9 -0.01 -1.99 1.42 0.00 -0.01 -0.01
C10 -0.30 -1.03 0.45 0.00 0.03 0.01
Si11 -1.51 -1.50 -0.91 0.00 -0.01 -0.02
H12 -0.11 3.42 -1.65 -0.14 0.02 -0.21
H13 -0.38 2.55 -3.49 2.17 0.16 4.15
H14 1.34 2.76 -2.41 -0.08 0.00 -0.27
H15 0.38 2.20 0.24 0.00 0.01 0.02
H16 1.80 -0.08 3.52 0.01 0.00 0.01
H17 0.99 -2.43 3.28 0.00 0.00 0.00
H18 -0.43 -2.99 1.32 0.01 0.01 0.01
H19 -2.38 -0.38 -1.29 0.00 0.00 0.00
H20 -0.91 -2.19 -2.05 0.00 0.00 0.01
H21 -2.37 -2.50 -0.22 0.01 0.00 0.00